Proton affinities (calculated, gas phase, 298.15 K, from a machine-learned potential, ±2 kJ/mol):

CCc1coc(C#N)n1:

{"ion_formed": "CCc1coc(C#N)[nH+]1", "atom": "N", "proton_affinity_kj_per_mol": 840}
{"ion_formed": "CCc1coc(C#[NH+])n1", "atom": "N", "proton_affinity_kj_per_mol": 770}

CC(S)CC(C)(C)C:

{"ion_formed": "CC([SH2+])CC(C)(C)C", "atom": "S", "proton_affinity_kj_per_mol": 822}